Bond lengths and angles, computed (isolated molecules, atoms numbered as in the SMILES, hydrogens last)

O=[N+]([O-])[C@]12NCCCC[C@H]1CN[C@@H](B(O)O)S2:

{"bond": "O1=N2", "length_angstrom": 1.217}
{"bond": "N2-O3", "length_angstrom": 1.222}
{"bond": "N2-C4", "length_angstrom": 1.587}
{"bond": "C4-N5", "length_angstrom": 1.408}
{"bond": "N5-C6", "length_angstrom": 1.466}
{"bond": "C6-C7", "length_angstrom": 1.521}
{"bond": "C7-C8", "length_angstrom": 1.524}
{"bond": "C8-C9", "length_angstrom": 1.530}
{"bond": "C9-C10", "length_angstrom": 1.540}
{"bond": "C10-C11", "length_angstrom": 1.545}
{"bond": "C11-N12", "length_angstrom": 1.457}
{"bond": "N12-C13", "length_angstrom": 1.447}
{"bond": "C13-B14", "length_angstrom": 1.597}
{"bond": "B14-O15", "length_angstrom": 1.352}
{"bond": "B14-O16", "length_angstrom": 1.356}
{"bond": "C13-S17", "length_angstrom": 1.826}
{"bond": "C10-C4", "length_angstrom": 1.540}
{"bond": "S17-C4", "length_angstrom": 1.817}
{"bond": "N5-H18", "length_angstrom": 1.010}
{"bond": "C6-H19", "length_angstrom": 1.089}
{"bond": "C6-H20", "length_angstrom": 1.096}
{"bond": "C7-H21", "length_angstrom": 1.092}
{"bond": "C7-H22", "length_angstrom": 1.092}
{"bond": "C8-H23", "length_angstrom": 1.094}
{"bond": "C8-H24", "length_angstrom": 1.091}
{"bond": "C9-H25", "length_angstrom": 1.091}
{"bond": "C9-H26", "length_angstrom": 1.092}
{"bond": "C10-H27", "length_angstrom": 1.095}
{"bond": "C11-H28", "length_angstrom": 1.090}
{"bond": "C11-H29", "length_angstrom": 1.085}
{"bond": "N12-H30", "length_angstrom": 1.015}
{"bond": "C13-H31", "length_angstrom": 1.095}
{"bond": "O15-H32", "length_angstrom": 0.963}
{"bond": "O16-H33", "length_angstrom": 0.959}

{"angle": "O1-N2-O3", "value_degrees": 124.8}
{"angle": "O1-N2-C4", "value_degrees": 116.8}
{"angle": "O3-N2-C4", "value_degrees": 118.4}
{"angle": "N2-C4-N5", "value_degrees": 108.9}
{"angle": "N2-C4-C10", "value_degrees": 108.9}
{"angle": "N2-C4-S17", "value_degrees": 105.8}
{"angle": "N5-C4-C10", "value_degrees": 113.5}
{"angle": "N5-C4-S17", "value_degrees": 105.5}
{"angle": "C10-C4-S17", "value_degrees": 113.7}
{"angle": "C4-N5-C6", "value_degrees": 118.1}
{"angle": "N5-C6-C7", "value_degrees": 110.5}
{"angle": "C6-C7-C8", "value_degrees": 114.0}
{"angle": "C7-C8-C9", "value_degrees": 115.0}
{"angle": "C8-C9-C10", "value_degrees": 113.2}

ClC/C=N/C[C@H]1CO1:

{"bond": "Cl1-C2", "length_angstrom": 1.788}
{"bond": "C2-C3", "length_angstrom": 1.491}
{"bond": "C3=N4", "length_angstrom": 1.266}
{"bond": "N4-C5", "length_angstrom": 1.452}
{"bond": "C5-C6", "length_angstrom": 1.500}
{"bond": "C6-C7", "length_angstrom": 1.460}
{"bond": "C7-O8", "length_angstrom": 1.431}
{"bond": "O8-C6", "length_angstrom": 1.428}
{"bond": "C2-H9", "length_angstrom": 1.087}
{"bond": "C2-H10", "length_angstrom": 1.084}
{"bond": "C3-H11", "length_angstrom": 1.094}
{"bond": "C5-H12", "length_angstrom": 1.091}
{"bond": "C5-H13", "length_angstrom": 1.096}
{"bond": "C6-H14", "length_angstrom": 1.084}
{"bond": "C7-H15", "length_angstrom": 1.082}
{"bond": "C7-H16", "length_angstrom": 1.083}

{"angle": "Cl1-C2-C3", "value_degrees": 109.6}
{"angle": "C2-C3-N4", "value_degrees": 120.1}
{"angle": "C3-N4-C5", "value_degrees": 116.7}
{"angle": "N4-C5-C6", "value_degrees": 109.0}
{"angle": "C5-C6-C7", "value_degrees": 120.9}
{"angle": "C5-C6-O8", "value_degrees": 114.9}
{"angle": "C7-C6-O8", "value_degrees": 59.4}
{"angle": "C6-C7-O8", "value_degrees": 59.2}
{"angle": "C7-O8-C6", "value_degrees": 61.4}

ClC/C=N\C[C@H]1CO1:

{"bond": "Cl1-C2", "length_angstrom": 1.790}
{"bond": "C2-C3", "length_angstrom": 1.500}
{"bond": "C3=N4", "length_angstrom": 1.271}
{"bond": "N4-C5", "length_angstrom": 1.452}
{"bond": "C5-C6", "length_angstrom": 1.508}
{"bond": "C6-C7", "length_angstrom": 1.459}
{"bond": "C7-O8", "length_angstrom": 1.437}
{"bond": "O8-C6", "length_angstrom": 1.428}
{"bond": "C2-H9", "length_angstrom": 1.086}
{"bond": "C2-H10", "length_angstrom": 1.082}
{"bond": "C3-H11", "length_angstrom": 1.088}
{"bond": "C5-H12", "length_angstrom": 1.094}
{"bond": "C5-H13", "length_angstrom": 1.090}
{"bond": "C6-H14", "length_angstrom": 1.085}
{"bond": "C7-H15", "length_angstrom": 1.081}
{"bond": "C7-H16", "length_angstrom": 1.081}

{"angle": "Cl1-C2-C3", "value_degrees": 108.9}
{"angle": "C2-C3-N4", "value_degrees": 128.8}
{"angle": "C3-N4-C5", "value_degrees": 119.3}
{"angle": "N4-C5-C6", "value_degrees": 112.1}
{"angle": "C5-C6-C7", "value_degrees": 122.6}
{"angle": "C5-C6-O8", "value_degrees": 116.4}
{"angle": "C7-C6-O8", "value_degrees": 59.7}
{"angle": "C6-C7-O8", "value_degrees": 59.1}
{"angle": "C7-O8-C6", "value_degrees": 61.2}

C/C(=C/CN)c1ccco1:

{"bond": "C1-C2", "length_angstrom": 1.505}
{"bond": "C2=C3", "length_angstrom": 1.346}
{"bond": "C3-C4", "length_angstrom": 1.507}
{"bond": "C4-N5", "length_angstrom": 1.466}
{"bond": "C2-C6", "length_angstrom": 1.453}
{"bond": "C6:C7", "length_angstrom": 1.366}
{"bond": "C7:C8", "length_angstrom": 1.428}
{"bond": "C8:C9", "length_angstrom": 1.354}
{"bond": "C9:O10", "length_angstrom": 1.359}
{"bond": "O10:C6", "length_angstrom": 1.368}
{"bond": "C1-H11", "length_angstrom": 1.091}
{"bond": "C1-H12", "length_angstrom": 1.087}
{"bond": "C1-H13", "length_angstrom": 1.090}
{"bond": "C3-H14", "length_angstrom": 1.085}
{"bond": "C4-H15", "length_angstrom": 1.087}
{"bond": "C4-H16", "length_angstrom": 1.089}
{"bond": "N5-H17", "length_angstrom": 1.012}
{"bond": "N5-H18", "length_angstrom": 1.012}
{"bond": "C7-H19", "length_angstrom": 1.075}
{"bond": "C8-H20", "length_angstrom": 1.075}
{"bond": "C9-H21", "length_angstrom": 1.074}

{"angle": "C1-C2-C3", "value_degrees": 120.7}
{"angle": "C1-C2-C6", "value_degrees": 114.0}
{"angle": "C3-C2-C6", "value_degrees": 125.3}
{"angle": "C2-C3-C4", "value_degrees": 127.9}
{"angle": "C3-C4-N5", "value_degrees": 115.5}
{"angle": "C2-C6-C7", "value_degrees": 130.9}
{"angle": "C2-C6-O10", "value_degrees": 119.8}
{"angle": "C7-C6-O10", "value_degrees": 109.3}
{"angle": "C6-C7-C8", "value_degrees": 106.8}
{"angle": "C7-C8-C9", "value_degrees": 106.0}
{"angle": "C8-C9-O10", "value_degrees": 110.7}
{"angle": "C9-O10-C6", "value_degrees": 107.2}

C/C(=C\CN)c1ccco1:

{"bond": "C1-C2", "length_angstrom": 1.502}
{"bond": "C2=C3", "length_angstrom": 1.344}
{"bond": "C3-C4", "length_angstrom": 1.498}
{"bond": "C4-N5", "length_angstrom": 1.467}
{"bond": "C2-C6", "length_angstrom": 1.456}
{"bond": "C6:C7", "length_angstrom": 1.364}
{"bond": "C7:C8", "length_angstrom": 1.430}
{"bond": "C8:C9", "length_angstrom": 1.354}
{"bond": "C9:O10", "length_angstrom": 1.359}
{"bond": "O10:C6", "length_angstrom": 1.365}
{"bond": "C1-H11", "length_angstrom": 1.085}
{"bond": "C1-H12", "length_angstrom": 1.091}
{"bond": "C1-H13", "length_angstrom": 1.090}
{"bond": "C3-H14", "length_angstrom": 1.085}
{"bond": "C4-H15", "length_angstrom": 1.091}
{"bond": "C4-H16", "length_angstrom": 1.087}
{"bond": "N5-H17", "length_angstrom": 1.012}
{"bond": "N5-H18", "length_angstrom": 1.013}
{"bond": "C7-H19", "length_angstrom": 1.075}
{"bond": "C8-H20", "length_angstrom": 1.075}
{"bond": "C9-H21", "length_angstrom": 1.074}

{"angle": "C1-C2-C3", "value_degrees": 125.3}
{"angle": "C1-C2-C6", "value_degrees": 114.3}
{"angle": "C3-C2-C6", "value_degrees": 120.5}
{"angle": "C2-C3-C4", "value_degrees": 127.4}
{"angle": "C3-C4-N5", "value_degrees": 114.0}
{"angle": "C2-C6-C7", "value_degrees": 131.8}
{"angle": "C2-C6-O10", "value_degrees": 118.6}
{"angle": "C7-C6-O10", "value_degrees": 109.6}
{"angle": "C6-C7-C8", "value_degrees": 106.6}
{"angle": "C7-C8-C9", "value_degrees": 105.9}
{"angle": "C8-C9-O10", "value_degrees": 110.8}
{"angle": "C9-O10-C6", "value_degrees": 107.1}

C=C[C@H](N/C=C/C)[C@H]1CO1:

{"bond": "C1=C2", "length_angstrom": 1.331}
{"bond": "C2-C3", "length_angstrom": 1.504}
{"bond": "C3-N4", "length_angstrom": 1.445}
{"bond": "N4-C5", "length_angstrom": 1.397}
{"bond": "C5=C6", "length_angstrom": 1.338}
{"bond": "C6-C7", "length_angstrom": 1.498}
{"bond": "C3-C8", "length_angstrom": 1.517}
{"bond": "C8-C9", "length_angstrom": 1.459}
{"bond": "C9-O10", "length_angstrom": 1.439}
{"bond": "O10-C8", "length_angstrom": 1.427}
{"bond": "C1-H11", "length_angstrom": 1.080}
{"bond": "C1-H12", "length_angstrom": 1.083}
{"bond": "C2-H13", "length_angstrom": 1.084}
{"bond": "C3-H14", "length_angstrom": 1.100}
{"bond": "N4-H15", "length_angstrom": 1.011}
{"bond": "C5-H16", "length_angstrom": 1.084}
{"bond": "C6-H17", "length_angstrom": 1.082}
{"bond": "C7-H18", "length_angstrom": 1.091}
{"bond": "C7-H19", "length_angstrom": 1.091}
{"bond": "C7-H20", "length_angstrom": 1.090}
{"bond": "C8-H21", "length_angstrom": 1.084}
{"bond": "C9-H22", "length_angstrom": 1.082}
{"bond": "C9-H23", "length_angstrom": 1.081}

{"angle": "C1-C2-C3", "value_degrees": 123.8}
{"angle": "C2-C3-N4", "value_degrees": 112.4}
{"angle": "C2-C3-C8", "value_degrees": 107.6}
{"angle": "N4-C3-C8", "value_degrees": 108.9}
{"angle": "C3-N4-C5", "value_degrees": 118.6}
{"angle": "N4-C5-C6", "value_degrees": 127.6}
{"angle": "C5-C6-C7", "value_degrees": 122.3}
{"angle": "C3-C8-C9", "value_degrees": 122.2}
{"angle": "C3-C8-O10", "value_degrees": 117.0}
{"angle": "C9-C8-O10", "value_degrees": 59.8}
{"angle": "C8-C9-O10", "value_degrees": 59.0}
{"angle": "C9-O10-C8", "value_degrees": 61.2}